Proton affinities of CC(=O)c1ccccc1CN (computed, isolated molecules, 298.15 K, ±0.02 eV)

{"ion_formed": "CC(=O)c1ccccc1C[NH3+]", "atom": "N", "proton_affinity_ev": 10.115}